Relaxed molecules: calculated positions (Å); atoms in the order of the SMILES, hydrogens last

C=C[C@H](Cl)N/C=C/C(C)(C)C

atom,x (Å),y (Å),z (Å)
C1,-0.315,-0.357,-4.561
C2,0.595,0.491,-4.088
C3,0.745,0.834,-2.641
Cl4,2.580,0.870,-2.298
N5,0.051,-0.028,-1.780
C6,-0.040,0.321,-0.425
C7,-0.068,-0.556,0.579
C8,-0.249,-0.232,2.038
C9,-0.361,1.268,2.289
C10,-1.518,-0.924,2.542
C11,0.957,-0.781,2.807
H12,-1.020,-0.852,-3.909
H13,-0.378,-0.559,-5.620
H14,1.283,0.995,-4.753
H15,0.459,1.863,-2.439
H16,0.273,-1.001,-1.935
H17,-0.130,1.386,-0.257
H18,0.039,-1.614,0.346
H19,-0.469,1.454,3.357
H20,-1.231,1.691,1.786
H21,0.530,1.795,1.945
H22,-1.645,-0.756,3.613
H23,-2.397,-0.542,2.025
H24,-1.465,-2.001,2.374
H25,1.066,-1.854,2.643
H26,0.834,-0.614,3.880
H27,1.877,-0.294,2.484

Bonds of each atom but hydrogen, with their lengths:
C1: C2 1.331, H12 1.080, H13 1.080
C2: C1 1.331, C3 1.495, H14 1.081
C3: C2 1.495, Cl4 1.867, N5 1.402, H15 1.087
Cl4: C3 1.867
N5: C3 1.402, C6 1.402, H16 1.010
C6: N5 1.402, C7 1.333, H17 1.082
C7: C6 1.333, C8 1.505, H18 1.089
C8: C7 1.505, C9 1.525, C10 1.531, C11 1.532
C9: C8 1.525, H19 1.089, H20 1.090, H21 1.091
C10: C8 1.531, H22 1.092, H23 1.089, H24 1.091
C11: C8 1.532, H25 1.091, H26 1.093, H27 1.090

Double bonds: C1=C2, C6=C7

Angles: C1–C2–C3 124°, C2–C3–Cl4 106°, C2–C3–N5 114°, Cl4–C3–N5 113°, C3–N5–C6 118°, N5–C6–C7 124°, C6–C7–C8 126°, C7–C8–C9 112°, C7–C8–C10 109°, C7–C8–C11 108°, C9–C8–C10 109°, C9–C8–C11 109°, C10–C8–C11 109°

CC(C)COC(=O)OCCl

atom,x (Å),y (Å),z (Å)
C1,-0.621,-1.721,-1.216
C2,-0.772,-0.209,-1.141
C3,-1.790,0.296,-2.157
C4,-1.215,0.231,0.241
O5,-0.285,-0.184,1.263
C6,0.775,0.595,1.398
O7,1.018,1.606,0.798
O8,1.549,0.057,2.366
C9,2.772,0.712,2.563
Cl10,3.998,0.146,1.407
H11,-0.275,-2.024,-2.203
H12,-1.580,-2.209,-1.033
H13,0.090,-2.089,-0.479
H14,0.191,0.263,-1.345
H15,-1.499,0.006,-3.166
H16,-2.774,-0.134,-1.960
H17,-1.880,1.381,-2.129
H18,-2.149,-0.255,0.519
H19,-1.332,1.312,0.292
H20,2.671,1.782,2.427
H21,3.110,0.441,3.554

Bonds of each atom but hydrogen, with their lengths:
C1: C2 1.521, H11 1.089, H12 1.091, H13 1.088
C2: C1 1.521, C3 1.524, C4 1.517, H14 1.092
C3: C2 1.524, H15 1.089, H16 1.092, H17 1.089
C4: C2 1.517, O5 1.443, H18 1.089, H19 1.089
O5: C4 1.443, C6 1.322
C6: O5 1.322, O7 1.200, O8 1.351
O7: C6 1.200
O8: C6 1.351, C9 1.401
C9: O8 1.401, Cl10 1.778, H20 1.083, H21 1.082
Cl10: C9 1.778

Double bond: C6=O7

Angles: C1–C2–C3 111°, C1–C2–C4 111°, C3–C2–C4 108°, C2–C4–O5 112°, C4–O5–C6 115°, O5–C6–O7 127°, O5–C6–O8 107°, O7–C6–O8 125°, C6–O8–C9 114°, O8–C9–Cl10 111°

C=C[C@H](O/C=C/Br)C(F)F

atom,x (Å),y (Å),z (Å)
C1,-0.772,-1.187,1.667
C2,0.237,-0.872,0.862
C3,0.380,0.479,0.231
O4,0.805,0.408,-1.124
C5,-0.111,0.024,-2.048
C6,-1.377,-0.323,-1.827
Br7,-2.481,-0.786,-3.279
C8,1.456,1.312,0.908
F9,1.049,1.625,2.160
F10,2.607,0.610,1.014
H11,-0.830,-2.154,2.143
H12,-1.565,-0.480,1.880
H13,1.034,-1.574,0.654
H14,-0.555,1.044,0.303
H15,0.313,0.040,-3.041
H16,-1.854,-0.396,-0.866
H17,1.664,2.231,0.362

Bonds of each atom but hydrogen, with their lengths:
C1: C2 1.329, H11 1.079, H12 1.084
C2: C1 1.329, C3 1.498, H13 1.082
C3: C2 1.498, O4 1.422, C8 1.520, H14 1.095
O4: C3 1.422, C5 1.357
C5: O4 1.357, C6 1.331, H15 1.080
C6: C5 1.331, Br7 1.882, H16 1.075
Br7: C6 1.882
C8: C3 1.520, F9 1.353, F10 1.352, H17 1.089
F9: C8 1.353
F10: C8 1.352

Double bonds: C1=C2, C5=C6

Angles: C1–C2–C3 123°, C2–C3–O4 113°, C2–C3–C8 112°, O4–C3–C8 104°, C3–O4–C5 117°, O4–C5–C6 127°, C5–C6–Br7 120°, C3–C8–F9 109°, C3–C8–F10 111°, F9–C8–F10 108°

C=CC/C=C\C(=O)Cc1cccs1

atom,x (Å),y (Å),z (Å)
C1,2.990,3.427,0.630
C2,2.498,2.194,0.532
C3,2.517,1.378,-0.730
C4,1.116,1.149,-1.217
C5,0.306,0.124,-0.910
C6,0.677,-1.012,-0.039
O7,1.639,-1.003,0.705
C8,-0.236,-2.230,-0.107
C9,-1.637,-1.903,0.309
C10,-2.769,-1.903,-0.458
C11,-3.929,-1.499,0.260
C12,-3.652,-1.194,1.561
S13,-1.989,-1.397,1.916
H14,2.947,3.976,1.560
H15,3.456,3.914,-0.216
H16,2.034,1.718,1.388
H17,3.079,1.913,-1.496
H18,3.002,0.424,-0.531
H19,0.714,1.917,-1.868
H20,-0.688,0.093,-1.337
H21,-0.264,-2.593,-1.136
H22,0.204,-2.999,0.525
H23,-2.769,-2.187,-1.501
H24,-4.918,-1.441,-0.167
H25,-4.332,-0.867,2.328

Bonds of each atom but hydrogen, with their lengths:
C1: C2 1.331, H14 1.081, H15 1.082
C2: C1 1.331, C3 1.503, H16 1.084
C3: C2 1.503, C4 1.501, H17 1.090, H18 1.089
C4: C3 1.501, C5 1.342, H19 1.084
C5: C4 1.342, C6 1.479, H20 1.082
C6: C5 1.479, O7 1.216, C8 1.524
O7: C6 1.216
C8: C6 1.524, C9 1.498, H21 1.092, H22 1.088
C9: C8 1.498, C10 1.367, S13 1.721
C10: C9 1.367, C11 1.423, H23 1.081
C11: C10 1.423, C12 1.365, H24 1.079
C12: C11 1.365, S13 1.713, H25 1.076
S13: C9 1.721, C12 1.713

Double bonds: C1=C2, C4=C5, C6=O7
Aromatic bonds: C9:C10, C9:S13, C10:C11, C11:C12, C12:S13

Angles: C1–C2–C3 124°, C2–C3–C4 110°, C3–C4–C5 127°, C4–C5–C6 125°, C5–C6–O7 124°, C5–C6–C8 116°, O7–C6–C8 120°, C6–C8–C9 112°, C8–C9–C10 128°, C8–C9–S13 121°, C10–C9–S13 111°, C9–C10–C11 113°, C10–C11–C12 112°, C11–C12–S13 112°, C9–S13–C12 92°

O=C(CO)CCl

atom,x (Å),y (Å),z (Å)
O1,-0.296,0.428,-1.625
C2,0.039,0.154,-0.494
C3,-0.972,-0.348,0.503
O4,-2.241,-0.425,-0.073
C5,1.491,0.337,-0.107
Cl6,1.875,-0.148,1.557
H7,-0.641,-1.326,0.867
H8,-0.968,0.324,1.366
H9,-2.141,-0.129,-0.987
H10,1.748,1.386,-0.222
H11,2.106,-0.251,-0.783

Bonds of each atom but hydrogen, with their lengths:
O1: C2 1.211
C2: O1 1.211, C3 1.506, C5 1.514
C3: C2 1.506, O4 1.396, H7 1.095, H8 1.094
O4: C3 1.396, H9 0.966
C5: C2 1.514, Cl6 1.775, H10 1.086, H11 1.087
Cl6: C5 1.775

Double bond: O1=C2

Angles: O1–C2–C3 121°, O1–C2–C5 118°, C3–C2–C5 121°, C2–C3–O4 111°, C2–C5–Cl6 114°

N#Cc1ccc([C@H]2C[C@@H]2/C=C\S)cc1

atom,x (Å),y (Å),z (Å)
N1,-0.381,-0.980,5.696
C2,-0.303,-0.905,4.543
C3,-0.208,-0.809,3.116
C4,-1.330,-0.451,2.365
C5,-1.236,-0.359,0.985
C6,-0.030,-0.619,0.328
C7,0.106,-0.497,-1.140
C8,-1.057,-0.746,-2.066
C9,-0.566,0.653,-1.876
C10,0.169,1.341,-2.964
C11,1.272,2.075,-2.776
S12,2.097,2.391,-1.268
C13,1.084,-0.974,1.093
C14,1.002,-1.072,2.474
H15,-2.264,-0.246,2.866
H16,-2.114,-0.080,0.419
H17,1.081,-0.767,-1.525
H18,-1.997,-1.027,-1.616
H19,-0.835,-1.226,-3.008
H20,-1.177,1.287,-1.241
H21,-0.216,1.256,-3.972
H22,1.759,2.554,-3.615
H23,1.254,1.723,-0.471
H24,2.024,-1.174,0.597
H25,1.869,-1.348,3.057

Bonds of each atom but hydrogen, with their lengths:
N1: C2 1.158
C2: N1 1.158, C3 1.433
C3: C2 1.433, C4 1.397, C14 1.395
C4: C3 1.397, C5 1.386, H15 1.080
C5: C4 1.386, C6 1.398, H16 1.081
C6: C5 1.398, C7 1.479, C13 1.397
C7: C6 1.479, C8 1.507, C9 1.522, H17 1.082
C8: C7 1.507, C9 1.495, H18 1.079, H19 1.080
C9: C7 1.522, C8 1.495, C10 1.482, H20 1.086
C10: C9 1.482, C11 1.338, H21 1.082
C11: C10 1.338, S12 1.748, H22 1.082
S12: C11 1.748, H23 1.339
C13: C6 1.397, C14 1.387, H24 1.081
C14: C3 1.395, C13 1.387, H25 1.081

Double bond: C10=C11
Triple bond: N1#C2
Aromatic bonds: C3:C4, C3:C14, C4:C5, C5:C6, C6:C13, C13:C14

Angles: N1–C2–C3 180°, C2–C3–C4 120°, C2–C3–C14 120°, C4–C3–C14 120°, C3–C4–C5 120°, C4–C5–C6 121°, C5–C6–C7 122°, C5–C6–C13 119°, C7–C6–C13 119°, C6–C7–C8 122°, C6–C7–C9 120°, C8–C7–C9 59°, C7–C8–C9 61°, C7–C9–C8 60°, C7–C9–C10 119°, C8–C9–C10 120°, C9–C10–C11 124°, C10–C11–S12 128°, C6–C13–C14 121°, C3–C14–C13 120°